Computed electron affinities of radicals (isolated molecules, 298.15 K, ±0.5 kcal/mol)

radical: anion; electron affinity (kcal/mol)
- COc1cocc1[NH]: COc1cocc1[NH-]; 27.8
- CC#CC[CH]C#N: CC#CC[CH-]C#N; 34.8
- CC(=O)OC(=O)[CH]O: CC(=O)OC(=O)[CH-]O; 45.9
- C=CCN=CC[O]: C=CCN=CC[O-]; 51.5
- O=C([CH]Br)C=CCS: O=C(C=CCS)[CH-]Br; 58.0
- O=C(C=CC[S])CBr: O=C(C=CC[S-])CBr; 62.9
- CC(=O)OC(=O)C[O]: CC(=O)OC(=O)C[O-]; 63.6
- [CH2]C(=O)OC(=O)CO: [CH2-]C(=O)OC(=O)CO; 64.5
- CC(C[S])N[N+](=O)[O-]: CC(C[S-])N[N+](=O)[O-]; 65.6
- [NH]C(=O)Oc1cnsc1: [NH-]C(=O)Oc1cnsc1; 80.5
- N#CC1=NC=C[N]1: N#Cc1ncc[n-]1; 81.2
- [O]S(=O)(=O)OCC(F)F: O=S(=O)([O-])OCC(F)F; 120.1